One bond to hydrogen stretched or pressed, calculated positions (Å) and forces (eV/Å, ±0.009). Atoms in the order of the SMILES, hydrogens last

molecule	bond	relaxed length (Å)	length (Å)	force on H, away from its neighbour (eV/Å)	energy above the relaxed shape (eV)
O=C(O)C[C@@H](Cl)c1cccs1	C10–H18	1.07	0.95	6.87	0.39
C#C/C=C/[C@@H]1C[C@@H]1OC	C7–H16	1.09	1.01	3.75	0.15
C=CC/C=C(/C)[Si](C)(C)C	C9–H24	1.09	1.31	-3.93	0.52

## O=C(O)C[C@@H](Cl)c1cccs1

atom	x (Å)	y (Å)	z (Å)	Fx (eV/Å)	Fy (eV/Å)	Fz (eV/Å)
O1	1.46	1.95	0.42	0.00	0.00	0.00
C2	0.85	1.49	1.35	0.00	0.01	-0.01
O3	0.15	2.25	2.21	0.00	-0.01	0.01
C4	0.81	0.03	1.73	0.03	-0.01	-0.01
C5	1.02	-0.85	0.50	0.04	0.01	0.00
Cl6	1.29	-2.54	1.07	-0.01	0.00	0.00
C7	-0.10	-0.79	-0.48	-0.01	0.00	0.03
C8	-0.02	-0.37	-1.77	0.04	0.02	-0.05
C9	-1.28	-0.38	-2.43	0.05	-0.01	0.05
C10	-2.29	-0.81	-1.61	6.52	0.73	1.43
S11	-1.71	-1.20	-0.05	0.06	0.01	0.00
H12	0.26	3.16	1.92	0.00	0.01	0.00
H13	1.61	-0.14	2.45	-0.01	0.00	-0.01
H14	-0.13	-0.20	2.22	-0.02	0.00	0.01
H15	1.94	-0.55	-0.01	-0.02	-0.01	0.01
H16	0.90	-0.05	-2.23	-0.01	0.00	0.01
H17	-1.44	-0.09	-3.46	0.01	0.00	0.01
H18	-3.21	-0.91	-1.82	-6.67	-0.74	-1.49

## C#C/C=C/[C@@H]1C[C@@H]1OC

atom	x (Å)	y (Å)	z (Å)	Fx (eV/Å)	Fy (eV/Å)	Fz (eV/Å)
C1	-2.95	-1.19	2.76	0.01	0.01	-0.02
C2	-2.42	-0.50	1.93	-0.01	-0.02	0.02
C3	-1.80	0.35	0.97	-0.04	0.03	0.03
C4	-0.88	-0.08	0.09	0.04	-0.02	-0.05
C5	-0.23	0.78	-0.90	-0.03	-0.06	-0.02
C6	0.09	0.20	-2.27	-0.04	-0.03	0.03
C7	1.19	0.48	-1.32	-2.19	-2.80	0.57
O8	1.84	-0.62	-0.78	0.02	-0.12	0.06
C9	2.41	-0.31	0.48	-0.01	0.01	-0.01
H10	-3.42	-1.81	3.49	0.00	0.00	0.00
H11	-2.11	1.39	0.96	0.00	0.00	0.00
H12	-0.58	-1.13	0.11	0.00	0.00	0.00
H13	-0.52	1.82	-0.87	0.00	0.01	0.00
H14	-0.03	0.84	-3.13	0.01	0.00	0.00
H15	-0.15	-0.84	-2.41	0.00	0.02	0.01
H16	1.79	1.27	-1.49	2.22	2.96	-0.63
H17	2.91	-1.21	0.83	0.00	0.00	0.00
H18	3.14	0.50	0.38	0.00	-0.01	0.01
H19	1.65	-0.01	1.20	0.01	0.00	-0.01

## C=CC/C=C(/C)[Si](C)(C)C

atom	x (Å)	y (Å)	z (Å)	Fx (eV/Å)	Fy (eV/Å)	Fz (eV/Å)
C1	-0.90	-3.25	0.38	-0.05	0.04	-0.02
C2	-1.90	-2.41	0.09	0.05	-0.04	0.01
C3	-1.93	-0.95	0.42	-0.02	0.01	-0.01
C4	-0.85	-0.51	1.36	0.01	0.00	-0.02
C5	0.20	0.27	1.08	0.00	-0.01	0.02
C6	1.18	0.60	2.18	0.02	-0.01	0.00
Si7	0.55	0.97	-0.64	-0.07	0.12	0.13
C8	-0.74	2.23	-1.12	-0.02	0.00	0.00
C9	2.21	1.83	-0.59	-0.01	2.53	2.23
C10	0.65	-0.40	-1.92	0.05	0.04	0.00
H11	-0.95	-4.29	0.10	0.00	0.00	0.00
H12	-0.02	-2.90	0.89	0.01	0.00	0.00
H13	-2.77	-2.79	-0.43	0.00	0.00	0.00
H14	-2.90	-0.72	0.87	0.00	0.01	0.00
H15	-1.90	-0.37	-0.51	0.01	-0.01	0.01
H16	-0.96	-0.89	2.38	0.00	0.01	0.00
H17	0.88	0.14	3.12	0.00	-0.01	0.01
H18	2.19	0.26	1.94	-0.02	0.01	0.00
H19	1.24	1.68	2.34	0.00	-0.01	-0.01
H20	-0.49	2.68	-2.09	0.00	0.00	0.00
H21	-0.79	3.03	-0.38	0.01	-0.01	0.00
H22	-1.74	1.79	-1.20	0.00	0.00	-0.01
H23	2.44	2.25	-1.56	0.01	0.15	0.12
H24	2.23	2.81	0.28	-0.02	-2.93	-2.62
H25	3.02	1.14	-0.33	0.04	0.14	0.14
H26	1.39	-1.14	-1.62	0.02	-0.02	0.00
H27	0.95	0.02	-2.88	0.00	0.00	-0.02
H28	-0.30	-0.92	-2.05	-0.01	0.00	0.02